Reaction enthalpies from bond strengths, calculated (isolated molecules, 298.15 K, bond dissociation enthalpies in kcal/mol, ±0.6 kcal/mol)

COC(=O)C(C)CCC1CC1 + chlorine (ClCl) -> chloromethylcyclopropane (ClCC1CC1) + COC(=O)C(C)CCl
Broken: C-C in COC(=O)C(C)CCC1CC1 87.3, Cl-Cl in chlorine (ClCl) 57.8
Formed: C-Cl in chloromethylcyclopropane (ClCC1CC1) 82.3, C-Cl in COC(=O)C(C)CCl 85.0
ΔH = 145.1 - 167.3 = -22.2 kcal/mol